**Enthalpies of homolysis (calculated, gas phase, 298.15 K, some bonds left out, from a machine-learned potential, ±0.4 kcal/mol)**

C=CC(O)C=Cc1ccc(N)cc1

bond	radicals formed	enthalpy of homolysis (kcal/mol)
C-H	C=C[C](O)C=Cc1ccc(N)cc1 + [H]	67.4
C-O	C=C[CH]C=Cc1ccc(N)cc1 + [OH]	67.4
C-C	[CH]=C + Nc1ccc(C=C[CH]O)cc1	77.6
C-C	C=C[CH]O + [CH]=Cc1ccc(N)cc1	82.1
N-H	C=CC(O)C=Cc1ccc([NH])cc1 + [H]	88.9
C-H	C=CC(O)C=[C]c1ccc(N)cc1 + [H]	103.8
C-N	C=CC(O)C=Cc1cc[c]cc1 + [NH2]	104.7
O-H	C=CC([O])C=Cc1ccc(N)cc1 + [H]	106.3
C-H	C=[C]C(O)C=Cc1ccc(N)cc1 + [H]	109.3
C-H	C=CC(O)[C]=Cc1ccc(N)cc1 + [H]	109.9
C-H	[CH]=CC(O)C=Cc1ccc(N)cc1 + [H]	111.6
C-H	C=CC(O)C=Cc1[c]cc(N)cc1 + [H]	112.1
C-H	C=CC(O)C=Cc1c[c]c(N)cc1 + [H]	113.3
C-C	[CH]=CC(O)C=C + Nc1cc[c]cc1	118.6

C=CC(O)C=O

bond	radicals formed	enthalpy of homolysis (kcal/mol)
C-C	C=C[CH]O + [CH]=O	65.1
C-H	C=C[C](O)C=O + [H]	68.2
C-O	C=C[CH]C=O + [OH]	76.3
C-C	[CH]=C + O=C[CH]O	80.6
O-H	C=CC([O])C=O + [H]	108.5
C-H	C=[C]C(O)C=O + [H]	109.8
C-H	[CH]=CC(O)C=O + [H]	111.4

C=CC(O)CC(C)=O

bond	radicals formed	enthalpy of homolysis (kcal/mol)
C-C	C=C[CH]O + [CH2]C(C)=O	67.7
C-H	C=C[C](O)CC(C)=O + [H]	80.4
C-O	C=C[CH]CC(C)=O + [OH]	83.5
C-C	C=CC(O)C[C]=O + [CH3]	85.8
C-C	[CH2]C(O)C=C + C[C]=O	86.6
C-H	C=CC(O)[CH]C(C)=O + [H]	94.7
C-C	[CH]=C + CC(=O)C[CH]O	96.4
C-H	[CH2]C(=O)CC(O)C=C + [H]	96.9
O-H	C=CC([O])CC(C)=O + [H]	108.4
C-H	C=[C]C(O)CC(C)=O + [H]	109.7
C-H	[CH]=CC(O)CC(C)=O + [H]	111.5

C=CC(O)CCl

bond	radicals formed	enthalpy of homolysis (kcal/mol)
C-C	C=C[CH]O + [CH2]Cl	70.8
C-H	C=C[C](O)CCl + [H]	80.1
C-O	C=C[CH]CCl + [OH]	82.6
C-Cl	[CH2]C(O)C=C + [Cl]	86.3
C-C	[CH]=C + O[CH]CCl	96.0
C-H	C=CC(O)[CH]Cl + [H]	99.6
O-H	C=CC([O])CCl + [H]	109.1
C-H	C=[C]C(O)CCl + [H]	109.8
C-H	[CH]=CC(O)CCl + [H]	111.6

C=CC(O)CF

bond	radicals formed	enthalpy of homolysis (kcal/mol)
C-C	C=C[CH]O + [CH2]F	73.7
C-H	C=C[C](O)CF + [H]	80.6
C-O	C=C[CH]CF + [OH]	82.2
C-C	[CH]=C + O[CH]CF	97.0
C-H	C=CC(O)[CH]F + [H]	102.1
O-H	C=CC([O])CF + [H]	108.8
C-H	C=[C]C(O)CF + [H]	110.0
C-H	[CH]=CC(O)CF + [H]	111.7
C-F	[CH2]C(O)C=C + [F]	114.0

C=CC(O)Cl

bond	radicals formed	enthalpy of homolysis (kcal/mol)
C-Cl	C=C[CH]O + [Cl]	67.6
C-O	C=C[CH]Cl + [OH]	81.7
C-H	C=C[C](O)Cl + [H]	83.0
C-C	[CH]=C + O[CH]Cl	97.4
O-H	C=CC([O])Cl + [H]	107.2
C-H	C=[C]C(O)Cl + [H]	109.4
C-H	[CH]=CC(O)Cl + [H]	111.7

C=CC(O)F

bond	radicals formed	enthalpy of homolysis (kcal/mol)
C-H	C=C[C](O)F + [H]	86.4
C-O	C=C[CH]F + [OH]	88.2
C-C	[CH]=C + O[CH]F	101.0
C-F	C=C[CH]O + [F]	101.5
O-H	C=CC([O])F + [H]	105.9
C-H	C=[C]C(O)F + [H]	110.9
C-H	[CH]=CC(O)F + [H]	111.6

C=CC(O)N(C)C

bond	radicals formed	enthalpy of homolysis (kcal/mol)
C-N	C=C[CH]O + C[N]C	64.9
C-H	C=C[C](O)N(C)C + [H]	78.2
C-O	C=C[CH]N(C)C + [OH]	78.7
C-N	C=CC(O)[N]C + [CH3]	79.6
C-H	[CH2]N(C)C(O)C=C + [H]	92.1
C-C	[CH]=C + CN(C)[CH]O	95.4
O-H	C=CC([O])N(C)C + [H]	106.0
C-H	C=[C]C(O)N(C)C + [H]	109.6
C-H	[CH]=CC(O)N(C)C + [H]	111.5